Calculated conformers (gas phase, atoms numbered as in the SMILES, hydrogens last, machine-learned potential, ±0.4 kJ/mol)

**C#CC[C@@H]1N[C@H]1F**

| conformer | shape | ΔE (kJ/mol) |
| --- | --- | --- |
| 1 | C2-C3-C4-N5 39° | 0.00 |
| 2 | C2-C3-C4-N5 157° | 5.13 |
| 3 | C2-C3-C4-N5 -84° | 6.73 |
| 4 | C2-C3-C4-N5 -72° | 7.26 |
| 5 | C2-C3-C4-N5 49° | 8.08 |

13
C#CC[C@@H]1N[C@H]1F conformer 1, 0.00 kJ/mol
C 0.278 -2.350 -0.637
C 0.700 -1.225 -0.546
C 1.175 0.148 -0.394
C 0.169 1.053 0.285
N -0.658 0.569 1.411
C -1.275 0.849 0.149
F -2.103 1.927 0.137
H -0.076 -3.346 -0.734
H 1.423 0.560 -1.373
H 2.097 0.139 0.190
H 0.503 2.071 0.429
H -0.561 -0.435 1.529
H -1.672 0.039 -0.446

13
C#CC[C@@H]1N[C@H]1F conformer 2, 5.13 kJ/mol
C 2.889 0.113 0.167
C 1.765 0.541 0.099
C 0.389 1.025 0.011
C -0.554 -0.050 -0.464
N -1.980 0.146 -0.096
C -1.238 -0.951 0.465
F -1.538 -2.199 0.007
H 3.882 -0.256 0.234
H 0.340 1.876 -0.670
H 0.055 1.382 0.985
H -0.349 -0.475 -1.438
H -2.585 -0.200 -0.832
H -1.076 -0.955 1.533

13
C#CC[C@@H]1N[C@H]1F conformer 3, 6.73 kJ/mol
C 0.819 2.800 0.615
C 0.901 1.664 0.222
C 0.967 0.287 -0.265
C -0.400 -0.339 -0.356
N -0.928 -0.931 0.898
C -0.614 -1.782 -0.214
F -1.659 -2.321 -0.906
H 0.756 3.800 0.964
H 1.583 -0.307 0.410
H 1.442 0.273 -1.247
H -1.115 0.164 -0.994
H -1.931 -0.802 0.957
H 0.179 -2.505 -0.084

13
C#CC[C@@H]1N[C@H]1F conformer 4, 7.26 kJ/mol
C -2.254 -1.766 -0.492
C -1.159 -1.399 -0.149
C 0.160 -0.922 0.264
C 0.166 0.561 0.541
N 0.075 1.524 -0.578
C 1.311 1.378 0.126
F 1.682 2.452 0.868
H -3.219 -2.094 -0.789
H 0.886 -1.151 -0.519
H 0.477 -1.460 1.159
H -0.392 0.886 1.408
H 0.100 1.062 -1.480
H 2.167 0.929 -0.360

**CO[C@@H](N)N(C(=O)CCl)[C@@H]1C[C@H](/C=N\O)N[C@@H]1Cl**

| conformer | shape | ΔE (kJ/mol) |
| --- | --- | --- |
| 1 | C1-O2-C3-N4 169°; O2-C3-N4-H23 171°; O2-C3-N5-C6 117°; C3-N5-C6-O7 -169°; N5-C6-C8-Cl9 60° | 0.00 |
| 2 | C1-O2-C3-N4 166°; O2-C3-N4-H23 -67°; O2-C3-N5-C6 114°; C3-N5-C6-O7 16°; N5-C6-C8-Cl9 77° | 12.40 |
| 3 | C1-O2-C3-N4 166°; O2-C3-N4-H23 26°; O2-C3-N5-C6 119°; C3-N5-C6-O7 -171°; N5-C6-C8-Cl9 62° | 12.77 |
| 4 | C1-O2-C3-N4 167°; O2-C3-N4-H23 -34°; O2-C3-N5-C6 138°; C3-N5-C6-O7 -175°; N5-C6-C8-Cl9 169° | 14.25 |
| 5 | C1-O2-C3-N4 70°; O2-C3-N4-H23 -173°; O2-C3-N5-C6 156°; C3-N5-C6-O7 5°; N5-C6-C8-Cl9 -109°; hydrogen bond N16-H···O15 2.28 Å | 14.70 |

**COC(=O)c1nc(C#N)cc(CO)n1**

| conformer | shape | ΔE (kJ/mol) |
| --- | --- | --- |
| 1 | C1-O2-C3-O4 0°; O2-C3-C5-N6 0°; C10-C11-C12-O13 179°; C11-C12-O13-H21 1°; hydrogen bond O13-H···N14 2.02 Å | 0.00 |
| 2 | C1-O2-C3-O4 0°; O2-C3-C5-N6 179°; C10-C11-C12-O13 -179°; C11-C12-O13-H21 -1°; hydrogen bond O13-H···N14 2.01 Å | 1.93 |
| 3 | C1-O2-C3-O4 0°; O2-C3-C5-N6 -1°; C10-C11-C12-O13 -1°; C11-C12-O13-H21 179° | 2.62 |

**CC(C)[C@@H]1CCC[C@@H](CCS)CC1**

| conformer | shape | ΔE (kJ/mol) |
| --- | --- | --- |
| 1 | C1-C2-C4-C5 -73°; C7-C8-C9-C10 -54°; C8-C9-C10-S11 -64°; C9-C10-S11-H33 69° | 0.00 |
| 2 | C1-C2-C4-C5 69°; C7-C8-C9-C10 -179°; C8-C9-C10-S11 58°; C9-C10-S11-H33 174° | 1.47 |
| 3 | C1-C2-C4-C5 69°; C7-C8-C9-C10 -68°; C8-C9-C10-S11 -174°; C9-C10-S11-H33 -62° | 1.64 |
| 4 | C1-C2-C4-C5 -160°; C7-C8-C9-C10 -175°; C8-C9-C10-S11 174°; C9-C10-S11-H33 63° | 1.82 |
| 5 | C1-C2-C4-C5 54°; C7-C8-C9-C10 -170°; C8-C9-C10-S11 58°; C9-C10-S11-H33 61° | 2.52 |

**CC(C)[C@@H]1CCC[C@H](CCS)CC1**

| conformer | shape | ΔE (kJ/mol) |
| --- | --- | --- |
| 1 | C1-C2-C4-C5 -159°; C7-C8-C9-C10 56°; C8-C9-C10-S11 57°; C9-C10-S11-H33 60° | 0.00 |
| 2 | C1-C2-C4-C5 -55°; C7-C8-C9-C10 59°; C8-C9-C10-S11 176°; C9-C10-S11-H33 -60° | 1.08 |
| 3 | C1-C2-C4-C5 -159°; C7-C8-C9-C10 55°; C8-C9-C10-S11 57°; C9-C10-S11-H33 171° | 1.25 |
| 4 | C1-C2-C4-C5 -159°; C7-C8-C9-C10 173°; C8-C9-C10-S11 -57°; C9-C10-S11-H33 -169° | 2.28 |
| 5 | C1-C2-C4-C5 -54°; C7-C8-C9-C10 60°; C8-C9-C10-S11 173°; C9-C10-S11-H33 178° | 3.37 |

**C#C[C@@](O)(Cl)Cc1cc(NC(=O)n2ncnn2)cc2ncnnc12**

| conformer | shape | ΔE (kJ/mol) |
| --- | --- | --- |
| 1 | C2-C3-O4-H26 -158°; C2-C3-C6-C7 -156°; C3-C6-C7-C8 117°; C8-C9-N10-C11 179°; C9-N10-C11-O12 0°; hydrogen bond O4-H···N23 1.81 Å | 0.00 |
| 2 | C2-C3-O4-H26 -156°; C2-C3-C6-C7 -157°; C3-C6-C7-C8 116°; C8-C9-N10-C11 178°; C9-N10-C11-O12 -1°; hydrogen bond O4-H···N23 1.81 Å | 1.21 |
| 3 | C2-C3-O4-H26 -159°; C2-C3-C6-C7 -156°; C3-C6-C7-C8 118°; C8-C9-N10-C11 5°; C9-N10-C11-O12 -1°; hydrogen bond O4-H···N23 1.81 Å; hydrogen bond N10-H···N17 2.12 Å | 2.61 |
| 4 | C2-C3-O4-H26 -161°; C2-C3-C6-C7 -155°; C3-C6-C7-C8 120°; C8-C9-N10-C11 6°; C9-N10-C11-O12 -1°; hydrogen bond O4-H···N23 1.81 Å; hydrogen bond N10-H···N14 2.13 Å | 3.71 |
| 5 | C2-C3-O4-H26 47°; C2-C3-C6-C7 58°; C3-C6-C7-C8 78°; C8-C9-N10-C11 179°; C9-N10-C11-O12 0° | 6.24 |